Computed tautomers (isolated molecules, 298.15 K, from a machine-learned potential, ±1.3 kJ/mol)

| tautomer A | tautomer B | ΔH (A to B) (kJ/mol) | ΔG (A to B) (kJ/mol) | B at equilibrium (%) |
| --- | --- | --- | --- | --- |
| CC(=O)NO | CC(O)N=O | 104 | 104 | <1 |
| CC(=O)NO | CC(O)=NO | 5 | 6 | 9 |
| CC(=O)NO | C=C(O)NO | 99 | 101 | <1 |
| CC(C)CC(=O)NO | CC(C)C=C(O)NO | 98 | 97 | <1 |
| CC(C)CC(=O)NO | CC(C)CC(O)=NO | 7 | 6 | 7 |
| CC(C)CC(=O)NO | CC(C)CC(O)N=O | 106 | 106 | <1 |